Geometry and vibrations (computed, gas phase, Å, at the energy minimum)

**O=C(C[C@H]1CC[C@H]2CC[C@@H]2C1)[C@@]12SCCC[C@@H]1S2, C15H22OS2**

Vibrational wavenumbers, cm⁻¹: 13, 24, 46, 60, 93, 118, 148, 161, 195, 219, 257, 273, 296, 297, 307, 340, 370, 395, 408, 430, 442, 461, 505, 546, 565, 606, 629, 660, 676, 696, 726, 771, 806, 829, 842, 863, 870, 893, 902, 909, 924, 955, 963, 970, 980, 989, 1021, 1034, 1047, 1071, 1078, 1108, 1109, 1132, 1146, 1162, 1168, 1173, 1179, 1184, 1208, 1216, 1233, 1247, 1259, 1261, 1271, 1293, 1297, 1305, 1315, 1319, 1324, 1354, 1368, 1377, 1380, 1383, 1399, 1413, 1417, 1429, 1462, 1469, 1487, 1488, 1489, 1497, 1500, 1504, 1510, 1765, 2990, 3009, 3019, 3021, 3026, 3030, 3041, 3052, 3056, 3057, 3058, 3061, 3064, 3076, 3082, 3086, 3092, 3102, 3116, 3116, 3127, 3159
Zero-point energy: 907 kJ/mol
Entropy at 298.15 K (vibrations below 60 cm^-1 counted as 60): 553.5 J/(mol K)
Rotational constants (GHz): 0.721, 0.189, 0.181

40
C15H22OS2
O 1.8613 -1.7651 -0.2520
C 1.2827 -0.7629 -0.6018
C 1.0584 0.4248 0.3017
C 1.0619 0.0623 1.7864
C 1.1201 1.3413 2.6508
C -0.1839 2.1609 2.7102
C -1.2466 1.1778 3.1349
C -2.7873 1.2629 3.1249
C -2.7677 -0.2546 2.7661
C -1.3688 0.0061 2.1674
C -0.1316 -0.8571 2.1443
C 0.7241 -0.6489 -2.0107
S 1.1638 0.8922 -2.7865
C 0.7473 0.4903 -4.4965
C 1.3696 -0.8260 -4.9271
C 0.6890 -2.0199 -4.2670
C 0.5630 -1.9163 -2.7538
S -1.0027 -1.2655 -2.0452
H 1.8712 1.1299 0.0922
H 0.1416 0.9295 -0.0054
H 1.9816 -0.4964 1.9678
H 1.9455 1.9634 2.2970
H 1.3704 1.0470 3.6739
H -0.0606 2.9946 3.4039
H -0.4271 2.5829 1.7312
H -0.9611 0.7612 4.1089
H -3.1515 1.8508 2.2818
H -3.2956 1.5748 4.0345
H -3.5461 -0.6440 2.1140
H -2.7086 -0.8613 3.6703
H -1.5418 0.4244 1.1696
H 0.0339 -1.2871 3.1359
H -0.1897 -1.6847 1.4354
H 1.1389 1.3274 -5.0722
H -0.3379 0.4727 -4.6044
H 1.2840 -0.9301 -6.0100
H 2.4328 -0.8100 -4.6824
H -0.3041 -2.1485 -4.6968
H 1.2494 -2.9265 -4.4945
H 0.9221 -2.7727 -2.1967

**C=Cc1cnsc1NO[C@](O)(OC)OCO, C8H12N2O5S**

Vibrational wavenumbers, cm⁻¹: 25, 34, 51, 74, 84, 108, 133, 141, 153, 184, 197, 240, 265, 288, 327, 363, 394, 452, 455, 470, 487, 525, 570, 573, 593, 610, 640, 651, 711, 737, 759, 810, 830, 873, 910, 931, 984, 1020, 1027, 1040, 1075, 1089, 1102, 1126, 1140, 1180, 1189, 1193, 1232, 1250, 1301, 1317, 1332, 1342, 1380, 1417, 1420, 1464, 1472, 1488, 1492, 1502, 1521, 1534, 1596, 1674, 3060, 3064, 3150, 3155, 3160, 3162, 3173, 3189, 3249, 3453, 3760, 3819
Zero-point energy: 562 kJ/mol
Entropy at 298.15 K (vibrations below 60 cm^-1 counted as 60): 543.7 J/(mol K)
Rotational constants (GHz): 0.883, 0.286, 0.227

28
C8H12N2O5S
C -2.8826 -0.6021 -2.3115
C -3.0607 -1.6697 -1.5226
C -2.1173 -2.1853 -0.5400
C -2.1530 -3.5069 -0.0138
N -1.2453 -3.8379 0.8768
S -0.2736 -2.5365 1.1661
C -1.0742 -1.5098 0.0592
N -0.6577 -0.2015 -0.1906
O 0.0797 0.2660 0.9307
C 1.1758 1.0268 0.4565
O 1.9250 0.3106 -0.4521
O 1.9459 1.3403 1.5411
C 2.6286 0.2366 2.1472
O 0.6367 2.1759 -0.0792
C 1.5961 3.1774 -0.4075
O 1.8466 4.0311 0.6560
H -1.9628 -0.0344 -2.3229
H -3.6556 -0.2987 -3.0011
H -3.9879 -2.2249 -1.6064
H -2.8834 -4.2487 -0.3094
H -1.4495 0.4270 -0.3077
H 1.2962 -0.0256 -1.1031
H 3.1255 0.6480 3.0187
H 3.3563 -0.1866 1.4610
H 1.9168 -0.5256 2.4557
H 1.1440 3.7720 -1.1931
H 2.5017 2.6857 -0.7658
H 2.2287 3.4968 1.3580

**CN(C)[C@](O)(C#N)Cc1ccc([N+](=O)[O-])cc1, C11H13N3O3**

Vibrational wavenumbers, cm⁻¹: 32, 44, 47, 71, 80, 120, 144, 162, 193, 220, 231, 251, 295, 305, 314, 347, 378, 415, 421, 427, 448, 484, 505, 529, 607, 627, 640, 667, 692, 723, 777, 819, 857, 862, 873, 904, 944, 989, 1000, 1036, 1038, 1070, 1091, 1121, 1126, 1134, 1150, 1195, 1201, 1232, 1248, 1261, 1298, 1324, 1338, 1348, 1386, 1389, 1446, 1449, 1476, 1488, 1503, 1508, 1518, 1527, 1536, 1588, 1651, 1655, 2262, 2973, 2983, 3071, 3106, 3110, 3132, 3150, 3175, 3192, 3196, 3235, 3237, 3801
Zero-point energy: 618 kJ/mol
Entropy at 298.15 K (vibrations below 60 cm^-1 counted as 60): 540.2 J/(mol K)
Rotational constants (GHz): 1.301, 0.215, 0.205

30
C11H13N3O3
C 2.6497 -2.2720 -0.6164
N 2.0605 -1.2530 -1.4763
C 3.1130 -0.5349 -2.1942
C 1.1682 -0.3597 -0.7805
O 0.6448 0.5062 -1.7548
C 1.9113 0.4475 0.2520
N 2.5148 1.0060 1.0666
C 0.0389 -1.1344 -0.0720
C -1.0299 -0.2186 0.4553
C -0.9281 0.3287 1.7364
C -1.8928 1.2044 2.2146
C -2.9596 1.5257 1.3908
N -3.9855 2.4527 1.8879
O -4.8918 2.7534 1.1255
O -3.8678 2.8650 3.0313
C -3.0955 1.0022 0.1154
C -2.1218 0.1258 -0.3453
H 3.3331 -2.8625 -1.2207
H 1.8895 -2.9426 -0.2264
H 3.2173 -1.8430 0.2208
H 2.6710 0.2019 -2.8546
H 3.8131 -0.0356 -1.5117
H 3.6653 -1.2567 -2.7907
H 0.0630 1.1373 -1.3193
H 0.4548 -1.7173 0.7472
H -0.3662 -1.8147 -0.8204
H -0.0847 0.0738 2.3631
H -1.8285 1.6358 3.2007
H -3.9454 1.2776 -0.4886
H -2.2107 -0.2989 -1.3359

**NC[C@H](CC[N+](=O)[O-])C[N+](=O)[O-], C5H11N3O4**

Vibrational wavenumbers, cm⁻¹: 37, 44, 57, 85, 105, 142, 182, 208, 236, 270, 298, 416, 466, 482, 491, 526, 632, 642, 721, 778, 813, 862, 883, 912, 921, 940, 996, 1026, 1063, 1102, 1139, 1172, 1186, 1211, 1249, 1258, 1312, 1345, 1365, 1368, 1391, 1402, 1421, 1424, 1431, 1484, 1490, 1508, 1513, 1598, 1610, 1670, 2999, 3046, 3055, 3086, 3102, 3114, 3119, 3185, 3189, 3517, 3605
Zero-point energy: 490 kJ/mol
Entropy at 298.15 K (vibrations below 60 cm^-1 counted as 60): 466.8 J/(mol K)
Rotational constants (GHz): 1.404, 0.605, 0.501

23
C5H11N3O4
N -2.0832 1.5460 1.1109
C -0.9042 0.7446 1.4192
C -0.4307 -0.0424 0.1955
C 0.8299 -0.8289 0.5513
C 1.4090 -1.6683 -0.5761
N 0.3549 -2.5898 -1.0949
O 0.0572 -3.5448 -0.3961
O -0.1750 -2.3025 -2.1597
C -0.2814 0.8496 -1.0352
N 0.7759 1.8732 -0.7995
O 0.4364 2.9299 -0.2846
O 1.9273 1.5739 -1.0854
H -1.8027 2.4586 0.7765
H -2.6362 1.6959 1.9418
H -1.1634 0.0231 2.1940
H -0.0713 1.3426 1.8060
H -1.2311 -0.7371 -0.0734
H 0.6036 -1.4819 1.3947
H 1.6194 -0.1473 0.8729
H 2.2130 -2.3020 -0.2149
H 1.7400 -1.0674 -1.4154
H -1.2047 1.3894 -1.2152
H 0.0169 0.2856 -1.9125

**C#CCC(=O)OC(=O)CNC(C)=O, C8H9NO4**

Vibrational wavenumbers, cm⁻¹: 23, 46, 55, 65, 83, 84, 101, 140, 190, 268, 283, 308, 325, 388, 411, 440, 487, 522, 600, 617, 642, 655, 671, 701, 741, 790, 873, 946, 968, 986, 996, 1054, 1064, 1133, 1173, 1195, 1274, 1297, 1326, 1336, 1384, 1404, 1447, 1467, 1473, 1496, 1545, 1758, 1805, 1871, 2187, 3055, 3067, 3092, 3130, 3135, 3151, 3170, 3461, 3666
Zero-point energy: 431 kJ/mol
Entropy at 298.15 K (vibrations below 60 cm^-1 counted as 60): 502.1 J/(mol K)
Rotational constants (GHz): 0.865, 0.843, 0.548

22
C8H9NO4
C 0.7537 -2.1376 1.8196
C 0.3788 -2.3317 0.6924
C -0.0730 -2.5537 -0.6781
C -0.2978 -1.2479 -1.4071
O -1.3517 -0.8788 -1.8481
O 0.8614 -0.5684 -1.5347
C 0.8242 0.7396 -2.0426
O 1.5925 1.0423 -2.8934
C -0.1756 1.6948 -1.4166
N -0.6310 1.3461 -0.1025
C 0.2145 1.4666 0.9619
C -0.3891 1.1554 2.3058
O 1.3624 1.8385 0.8080
H 1.1001 -1.9730 2.8096
H 0.6817 -3.1209 -1.2241
H -1.0089 -3.1060 -0.6958
H 0.3283 2.6585 -1.3987
H -1.0273 1.7510 -2.0895
H -1.5434 0.9467 0.0138
H -1.0793 0.3154 2.2544
H -0.9312 2.0308 2.6621
H 0.4107 0.9322 3.0036

**NC(=O)c1cncc(Cc2cccnc2)c1, C12H11N3O**

Vibrational wavenumbers, cm⁻¹: 10, 21, 45, 63, 146, 153, 193, 237, 275, 339, 350, 382, 403, 413, 458, 464, 509, 560, 576, 620, 634, 657, 713, 724, 740, 773, 807, 840, 916, 924, 944, 947, 969, 974, 983, 1006, 1043, 1045, 1061, 1099, 1134, 1139, 1168, 1194, 1217, 1247, 1252, 1266, 1284, 1338, 1349, 1376, 1389, 1458, 1463, 1486, 1495, 1515, 1617, 1621, 1630, 1640, 1649, 1758, 3047, 3094, 3153, 3156, 3169, 3172, 3178, 3190, 3208, 3602, 3736
Zero-point energy: 559 kJ/mol
Entropy at 298.15 K (vibrations below 60 cm^-1 counted as 60): 486.1 J/(mol K)
Rotational constants (GHz): 1.255, 0.259, 0.237

27
C12H11N3O
N 3.1731 2.5572 2.6526
C 2.3956 2.4051 1.5446
O 2.5198 3.1098 0.5607
C 1.3897 1.2999 1.5891
C 1.4633 0.2239 2.4665
N 0.5663 -0.7666 2.4951
C -0.4392 -0.7011 1.6260
C -0.6094 0.3245 0.6908
C -1.7604 0.2890 -0.2814
C -1.5774 -0.7695 -1.3401
C -0.5275 -0.7117 -2.2542
C -0.4016 -1.7180 -3.1980
C -1.3268 -2.7575 -3.1930
N -2.3366 -2.8370 -2.3266
C -2.4446 -1.8545 -1.4282
C 0.3346 1.3378 0.6798
H 2.8953 2.1631 3.5308
H 3.7733 3.3622 2.6665
H 2.2870 0.1260 3.1629
H -1.1544 -1.5152 1.6657
H -1.8577 1.2684 -0.7517
H -2.6906 0.0968 0.2553
H 0.1815 0.1062 -2.2216
H 0.3972 -1.7055 -3.9250
H -1.2531 -3.5609 -3.9142
H -3.2743 -1.9355 -0.7346
H 0.2772 2.1632 -0.0178